Electron affinities of radicals (computed, gas phase, 298.15 K, from a machine-learned potential, ±0.5 kcal/mol)

radical          anion             electron affinity (kcal/mol)
COOC[CH]C(=O)OC  COOC[CH-]C(=O)OC  45.8